## Computed geometry (isolated molecules, Å, at the energy minimum)

### CSc1cccc(Cl)n1, C6H6ClNS

15
CSc1cccc(Cl)n1 C6H6ClNS
C -2.54 -1.36 0.16
H -1.91 -2.18 0.47
H 3.17 0.62 -0.94
C -0.39 0.31 0.38
C 1.67 1.53 0.33
H -3.57 -1.53 0.48
H -2.50 -1.25 -0.92
N 0.08 -0.61 -0.46
S -2.03 0.16 0.97
C 0.37 1.41 0.80
H 2.28 2.36 0.64
C 1.33 -0.47 -0.89
Cl 1.90 -1.69 -1.97
C 2.17 0.57 -0.54
H -0.05 2.13 1.48

Rotational constants (GHz): 1.951, 0.828, 0.583

### COC(=O)/C(C)=N/O, C4H7NO3

15
COC(=O)/C(C)=N/O C4H7NO3
H -1.26 -1.46 3.02
H -1.38 3.12 -0.87
O -0.73 2.51 -1.23
O -0.63 -0.54 1.35
C -0.54 -1.66 2.23
H 0.33 0.70 -2.73
H 1.54 -0.32 -1.91
C 0.18 -0.61 0.29
N -0.74 1.48 -0.30
O 0.93 -1.53 0.08
H 0.46 -1.73 2.64
H 1.61 1.46 -1.81
H -0.78 -2.57 1.71
C 0.95 0.59 -1.85
C 0.09 0.56 -0.63

Rotational constants (GHz): 4.083, 1.342, 1.023

### CO[C@H]1CC[C@@H](c2ccncc2)C1, C11H15NO

28
CO[C@H]1CC[C@@H](c2ccncc2)C1 C11H15NO
H -0.59 0.83 1.64
H -0.32 -2.93 1.14
H -2.33 0.81 1.38
C 1.69 2.40 -1.14
C -1.41 0.26 1.20
O 0.92 -1.35 1.60
H 2.91 -1.67 1.68
H -1.27 -1.17 2.87
H -0.45 3.60 -3.25
H 1.43 0.77 0.24
H 1.95 -3.14 1.45
C -0.06 2.96 -2.47
H 2.21 -2.02 0.10
H -2.12 0.00 -0.82
C -0.86 1.96 -1.93
C -0.49 -1.36 -0.40
C 2.05 -2.09 1.18
N 1.20 3.19 -2.10
C -0.34 1.14 -0.93
C -0.29 -1.83 1.04
C -1.16 0.04 -0.31
H -2.36 -1.65 1.56
C 0.97 1.38 -0.53
C -1.42 -1.15 1.79
H 0.45 -1.33 -0.95
H 2.71 2.60 -0.84
H -1.87 1.83 -2.28
H -1.15 -2.06 -0.92

Rotational constants (GHz): 1.561, 0.517, 0.435